**Geometry (computed, gas phase, Å, at the energy minimum)**

25
C10H14S
H 2.129 1.790 0.466
C -0.320 1.620 -1.869
H -0.919 -0.824 2.515
H 1.348 2.936 -1.577
C 1.040 -0.375 1.703
H 1.800 -2.304 2.328
H -2.984 -0.341 -1.428
C -0.565 -0.123 -0.233
H -0.845 -0.902 -3.828
H -1.107 -0.990 0.129
H 0.364 -0.770 3.722
C -0.009 -0.302 2.811
S -1.861 -1.454 -3.156
C -1.016 0.514 -1.386
C 0.566 0.323 0.449
H 1.933 0.155 2.046
H -0.666 2.124 -2.762
H -2.653 0.784 -2.742
C -2.219 0.004 -2.121
C 1.249 1.431 -0.052
H 0.567 -2.395 1.072
H -0.272 0.731 3.036
C 0.811 2.076 -1.202
H 2.202 -1.884 0.657
C 1.428 -1.825 1.422
SMILES: CC(C)c1cccc(CS)c1

27
C10H16Si
C 1.087 -2.186 -1.917
H 2.110 1.443 1.607
H -2.556 -1.344 2.238
C 0.199 0.480 1.464
C -1.731 -0.960 1.655
C -0.294 -0.297 -2.835
H 1.223 -2.590 -2.920
H -1.044 -2.133 -2.043
H 1.372 4.272 2.271
H -2.201 -2.151 -0.070
H 1.211 0.406 -0.417
H -1.253 0.218 -2.799
H 0.488 0.438 -2.641
C -0.237 -1.431 -1.815
H 1.216 1.394 3.118
H -1.033 0.333 3.218
C 0.380 0.018 0.162
H 1.124 -3.009 -1.204
C -1.531 -1.414 0.355
H 0.340 3.470 0.252
H -0.146 -0.682 -3.845
H -0.873 3.412 2.326
C 1.111 1.527 2.039
C -0.874 -0.018 2.207
H 1.926 -1.522 -1.706
C -0.471 -0.930 -0.408
Si 0.458 3.256 1.708
SMILES: CC(C)c1cccc(C[SiH3])c1

28
C12H16
C -3.708 1.631 0.504
H 1.530 -1.473 2.038
C -2.774 2.792 0.355
C 2.666 -0.923 -1.153
C -0.074 -0.089 2.394
H -1.718 1.276 2.471
C -1.303 0.653 0.450
H -3.810 1.186 1.482
H 2.314 -0.036 -1.685
C 0.550 -0.915 0.213
H -3.031 3.564 -0.354
H 3.952 -2.624 -1.526
C -0.473 -0.144 -0.338
C -1.089 0.672 1.830
H 4.435 -1.166 -2.389
H 3.220 -0.562 -0.285
H -4.599 1.613 -0.103
H 1.807 -2.605 -0.129
H 0.899 -2.085 -1.538
H -2.245 3.133 1.232
H -0.634 -0.170 -1.410
H 3.040 -2.093 -2.935
H -2.428 1.339 -1.266
C 3.577 -1.745 -2.052
C 1.457 -1.724 -0.671
H 0.079 -0.069 3.464
C -2.383 1.442 -0.191
C 0.743 -0.879 1.592
SMILES: CCCc1cccc(C2CC2)c1